# Calculated bond lengths and angles (gas phase, atoms numbered as in the SMILES, hydrogens last)

## C[S@](=O)C=C=CCC(C)(C)C

bond: length (Å)
C1-S2: 1.799
S2=O3: 1.479
S2-C4: 1.786
C4=C5: 1.306
C5=C6: 1.307
C6-C7: 1.504
C7-C8: 1.541
C8-C9: 1.527
C8-C10: 1.526
C8-C11: 1.526

angle: value (degrees)
C1-S2-O3: 105.9
C1-S2-C4: 95.6
O3-S2-C4: 107.2
S2-C4-C5: 119.7
C4-C5-C6: 176.9
C5-C6-C7: 123.8
C6-C7-C8: 114.3
C7-C8-C9: 110.5
C7-C8-C10: 110.1
C7-C8-C11: 107.7
C9-C8-C10: 109.8
C9-C8-C11: 109.3
C10-C8-C11: 109.4

## O=C1CC[C@H]([C@H]2CO2)N1

bond: length (Å)
O1=C2: 1.210
C2-C3: 1.521
C3-C4: 1.527
C4-C5: 1.536
C5-C6: 1.497
C6-C7: 1.460
C7-O8: 1.430
C5-N9: 1.449
N9-C2: 1.367
O8-C6: 1.429

angle: value (degrees)
O1-C2-C3: 127.2
O1-C2-N9: 126.0
C3-C2-N9: 106.8
C2-C3-C4: 104.3
C3-C4-C5: 104.1
C4-C5-C6: 113.1
C4-C5-N9: 101.9
C6-C5-N9: 111.5
C5-C6-C7: 121.0
C5-C6-O8: 115.6
C7-C6-O8: 59.3
C6-C7-O8: 59.2
C7-O8-C6: 61.4
C5-N9-C2: 114.4

## O=C1CC[C@H]([C@@H]2CO2)N1

bond: length (Å)
O1=C2: 1.211
C2-C3: 1.521
C3-C4: 1.528
C4-C5: 1.538
C5-C6: 1.503
C6-C7: 1.459
C7-O8: 1.437
C5-N9: 1.445
N9-C2: 1.366
O8-C6: 1.427

angle: value (degrees)
O1-C2-C3: 127.2
O1-C2-N9: 125.9
C3-C2-N9: 106.8
C2-C3-C4: 104.2
C3-C4-C5: 103.7
C4-C5-C6: 113.2
C4-C5-N9: 102.2
C6-C5-N9: 112.2
C5-C6-C7: 122.0
C5-C6-O8: 115.8
C7-C6-O8: 59.7
C6-C7-O8: 59.0
C7-O8-C6: 61.3
C5-N9-C2: 114.4

## CCc1oc(C(F)(F)F)c(CO)c1C(F)(F)F

bond: length (Å)
C1-C2: 1.529
C2-C3: 1.485
C3:O4: 1.356
O4:C5: 1.359
C5-C6: 1.490
C6-F7: 1.334
C6-F8: 1.331
C6-F9: 1.337
C5:C10: 1.355
C10-C11: 1.501
C11-O12: 1.417
C10:C13: 1.441
C13-C14: 1.482
C14-F15: 1.339
C14-F16: 1.349
C14-F17: 1.334
C13:C3: 1.361

angle: value (degrees)
C1-C2-C3: 111.8
C2-C3-O4: 115.5
C2-C3-C13: 135.7
O4-C3-C13: 108.8
C3-O4-C5: 107.6
O4-C5-C6: 114.2
O4-C5-C10: 111.6
C6-C5-C10: 134.2
C5-C6-F7: 111.4
C5-C6-F8: 111.0
C5-C6-F9: 111.4
F7-C6-F8: 108.1
F7-C6-F9: 106.9
F8-C6-F9: 107.8

## CP(C)[C@](N)(O)CCCO

bond: length (Å)
C1-P2: 1.836
P2-C3: 1.837
P2-C4: 1.878
C4-N5: 1.475
C4-O6: 1.406
C4-C7: 1.539
C7-C8: 1.530
C8-C9: 1.520
C9-O10: 1.421

angle: value (degrees)
C1-P2-C3: 98.5
C1-P2-C4: 100.4
C3-P2-C4: 99.5
P2-C4-N5: 110.1
P2-C4-O6: 109.1
P2-C4-C7: 108.5
N5-C4-O6: 107.7
N5-C4-C7: 108.8
O6-C4-C7: 112.7
C4-C7-C8: 116.2
C7-C8-C9: 116.1
C8-C9-O10: 112.9